Computed conformers (isolated molecules, atoms numbered as in the SMILES, hydrogens last, machine-learned potential, ±0.1 kcal/mol)

N#CCNC(=S)Nc1ccncc1

conformer	shape	energy above the lowest (kcal/mol)
1	C2-C3-N4-C5 -171°; C3-N4-C5-S6 4°; N4-C5-N7-C8 -5°; C5-N7-C8-C9 146°	0.00
2	C2-C3-N4-C5 -115°; C3-N4-C5-S6 -8°; N4-C5-N7-C8 -14°; C5-N7-C8-C9 146°	0.49
3	C2-C3-N4-C5 180°; C3-N4-C5-S6 5°; N4-C5-N7-C8 177°; C5-N7-C8-C9 155°	2.38
4	C2-C3-N4-C5 78°; C3-N4-C5-S6 8°; N4-C5-N7-C8 178°; C5-N7-C8-C9 -31°	2.70
5	C2-C3-N4-C5 -89°; C3-N4-C5-S6 -13°; N4-C5-N7-C8 175°; C5-N7-C8-C9 -32°	3.15

N#CNC(=S)NB(O)O

conformer	shape	energy above the lowest (kcal/mol)
1	C2-N3-C4-S5 -179°; N3-C4-N6-B7 180°; C4-N6-B7-O8 180°; N6-B7-O8-H12 -180°; N6-B7-O9-H13 0°	0.00
2	C2-N3-C4-S5 0°; N3-C4-N6-B7 0°; C4-N6-B7-O8 179°; N6-B7-O8-H12 180°; N6-B7-O9-H13 180°; hydrogen bond N3-H···O9 1.90 Å	6.85
3	C2-N3-C4-S5 -154°; N3-C4-N6-B7 38°; C4-N6-B7-O8 -175°; N6-B7-O8-H12 12°; N6-B7-O9-H13 -173°	10.19
4	C2-N3-C4-S5 -152°; N3-C4-N6-B7 36°; C4-N6-B7-O8 -178°; N6-B7-O8-H12 -173°; N6-B7-O9-H13 -170°	10.74